Conformers, computed (gas phase, atoms numbered as in the SMILES, hydrogens last, from a machine-learned potential, ±0.004 eV):

C=C(C)C[C@@H](F)C(N)=O:

| conformer | shape | energy above the lowest (eV) |
| --- | --- | --- |
| 1 | C1-C2-C4-C5 -94°; C2-C4-C5-F6 -61°; C4-C5-C7-N8 -122°; C5-C7-N8-H18 4° | 0.000 |
| 2 | C1-C2-C4-C5 -113°; C2-C4-C5-F6 64°; C4-C5-C7-N8 -117°; C5-C7-N8-H18 -3° | 0.004 |
| 3 | C1-C2-C4-C5 -4°; C2-C4-C5-F6 68°; C4-C5-C7-N8 -121°; C5-C7-N8-H18 -179° | 0.017 |
| 4 | C1-C2-C4-C5 106°; C2-C4-C5-F6 68°; C4-C5-C7-N8 -118°; C5-C7-N8-H18 -178° | 0.018 |
| 5 | C1-C2-C4-C5 108°; C2-C4-C5-F6 -57°; C4-C5-C7-N8 -126°; C5-C7-N8-H18 -178° | 0.025 |

CC(=O)CCO[SiH2]C(F)F:

| conformer | shape | energy above the lowest (eV) |
| --- | --- | --- |
| 1 | C1-C2-C4-C5 -165°; C2-C4-C5-O6 72°; C4-C5-O6-Si7 -100°; C5-O6-Si7-C8 90°; O6-Si7-C8-F9 28° | 0.000 |
| 2 | C1-C2-C4-C5 -171°; C2-C4-C5-O6 68°; C4-C5-O6-Si7 -141°; C5-O6-Si7-C8 53°; O6-Si7-C8-F9 174° | 0.052 |
| 3 | C1-C2-C4-C5 -179°; C2-C4-C5-O6 179°; C4-C5-O6-Si7 107°; C5-O6-Si7-C8 -64°; O6-Si7-C8-F9 60° | 0.109 |
| 4 | C1-C2-C4-C5 -180°; C2-C4-C5-O6 -178°; C4-C5-O6-Si7 -166°; C5-O6-Si7-C8 -71°; O6-Si7-C8-F9 60° | 0.126 |

CS[C@@H](C=O)COC(F)(F)F:

| conformer | shape | energy above the lowest (eV) |
| --- | --- | --- |
| 1 | C1-S2-C3-C4 -64°; S2-C3-C4-O5 100°; S2-C3-C6-O7 170°; C3-C6-O7-C8 174°; C6-O7-C8-F9 59° | 0.000 |
| 2 | C1-S2-C3-C4 -68°; S2-C3-C4-O5 108°; S2-C3-C6-O7 63°; C3-C6-O7-C8 -171°; C6-O7-C8-F9 -59° | 0.019 |
| 3 | C1-S2-C3-C4 -64°; S2-C3-C4-O5 100°; S2-C3-C6-O7 174°; C3-C6-O7-C8 -100°; C6-O7-C8-F9 176° | 0.023 |
| 4 | C1-S2-C3-C4 72°; S2-C3-C4-O5 -99°; S2-C3-C6-O7 -177°; C3-C6-O7-C8 175°; C6-O7-C8-F9 179° | 0.025 |
| 5 | C1-S2-C3-C4 -66°; S2-C3-C4-O5 98°; S2-C3-C6-O7 148°; C3-C6-O7-C8 81°; C6-O7-C8-F9 53° | 0.071 |

C[Si](C)(C)C[C@@H](C(=O)O)C1CCC1:

| conformer | shape | energy above the lowest (eV) |
| --- | --- | --- |
| 1 | C1-Si2-C5-C6 170°; Si2-C5-C6-C7 62°; C5-C6-C7-O8 -120°; C6-C7-O9-H26 180°; C5-C6-C10-C11 174° | 0.000 |
| 2 | C1-Si2-C5-C6 49°; Si2-C5-C6-C7 63°; C5-C6-C7-O8 -118°; C6-C7-O9-H26 180°; C5-C6-C10-C11 175° | 0.034 |
| 3 | C1-Si2-C5-C6 47°; Si2-C5-C6-C7 -65°; C5-C6-C7-O8 125°; C6-C7-O9-H26 -179°; C5-C6-C10-C11 165° | 0.035 |
| 4 | C1-Si2-C5-C6 172°; Si2-C5-C6-C7 64°; C5-C6-C7-O8 -125°; C6-C7-O9-H26 179°; C5-C6-C10-C11 -46° | 0.074 |
| 5 | C1-Si2-C5-C6 168°; Si2-C5-C6-C7 -69°; C5-C6-C7-O8 121°; C6-C7-O9-H26 -179°; C5-C6-C10-C11 163° | 0.085 |

O=C(CN[N+](=O)[O-])OCc1ccccc1:

| conformer | shape | energy above the lowest (eV) |
| --- | --- | --- |
| 1 | O1-C2-C3-N4 16°; C2-C3-N4-N5 63°; C3-N4-N5-O6 -159°; O1-C2-O8-C9 2°; C2-O8-C9-C10 86° | 0.000 |
| 2 | O1-C2-C3-N4 -11°; C2-C3-N4-N5 -65°; C3-N4-N5-O6 158°; O1-C2-O8-C9 2°; C2-O8-C9-C10 88° | 0.010 |
| 3 | O1-C2-C3-N4 14°; C2-C3-N4-N5 -153°; C3-N4-N5-O6 159°; O1-C2-O8-C9 4°; C2-O8-C9-C10 85° | 0.028 |
| 4 | O1-C2-C3-N4 14°; C2-C3-N4-N5 63°; C3-N4-N5-O6 -158°; O1-C2-O8-C9 0°; C2-O8-C9-C10 -178° | 0.032 |
| 5 | O1-C2-C3-N4 14°; C2-C3-N4-N5 -154°; C3-N4-N5-O6 159°; O1-C2-O8-C9 1°; C2-O8-C9-C10 177° | 0.063 |

C=C(C)CC(=O)NCC(=O)O:

| conformer | shape | energy above the lowest (eV) |
| --- | --- | --- |
| 1 | C1-C2-C4-C5 108°; C2-C4-C5-O6 146°; C4-C5-N7-C8 -178°; C5-N7-C8-C9 -178°; N7-C8-C9-O10 1° | 0.000 |
| 2 | C1-C2-C4-C5 105°; C2-C4-C5-O6 152°; C4-C5-N7-C8 177°; C5-N7-C8-C9 76°; N7-C8-C9-O10 122°; hydrogen bond O11-H···O6 1.76 Å | 0.008 |
| 3 | C1-C2-C4-C5 107°; C2-C4-C5-O6 149°; C4-C5-N7-C8 -166°; C5-N7-C8-C9 76°; N7-C8-C9-O10 10° | 0.029 |
| 4 | C1-C2-C4-C5 -112°; C2-C4-C5-O6 -83°; C4-C5-N7-C8 -177°; C5-N7-C8-C9 -177°; N7-C8-C9-O10 -2° | 0.036 |
| 5 | C1-C2-C4-C5 119°; C2-C4-C5-O6 -65°; C4-C5-N7-C8 -176°; C5-N7-C8-C9 169°; N7-C8-C9-O10 0° | 0.074 |